Distorted molecules: calculated positions (Å) and forces (eV/Å, ±0.009); atoms in the order of the SMILES, hydrogens last

C#C[C@@H](Cl)CCOC(F)(F)F

Energy above the relaxed shape: 3.933 eV

atom x y z Fx Fy Fz
C1 0.291 0.650 3.951 -2.841 1.051 -12.001
C2 -0.072 0.750 2.622 4.616 -1.539 10.629
C3 0.188 0.659 1.213 -4.830 5.087 -0.191
Cl4 0.821 2.409 0.662 -0.063 -1.393 0.300
C5 0.809 -0.446 0.528 0.808 -1.162 -2.631
C6 0.527 -0.389 -1.073 1.576 2.063 5.203
O7 -0.822 -0.321 -1.187 -2.427 -1.144 -2.039
C8 -1.124 -0.454 -2.489 -5.597 -0.943 0.177
F9 -0.731 -1.653 -3.070 0.550 2.930 0.532
F10 -2.599 -0.640 -2.572 3.559 0.949 0.321
F11 -0.864 0.710 -3.101 0.336 -2.031 -0.680
H12 0.543 0.394 4.897 0.147 -0.372 2.573
H13 -0.972 0.879 0.982 2.345 -1.021 -1.048
H14 0.220 -1.288 0.992 1.618 -0.057 -0.604
H15 1.942 -0.338 0.483 -1.315 -0.919 1.202
H16 0.963 0.559 -1.325 0.452 0.305 -0.754
H17 0.932 -1.205 -1.548 1.066 -1.803 -0.988

Nc1ccc(-n2ccnn2)cc1

Energy above the relaxed shape: 0.396 eV

atom x y z Fx Fy Fz
N1 -2.522 -2.743 0.655 0.001 -0.004 -0.004
C2 -1.565 -1.750 0.454 0.033 0.020 -0.012
C3 -1.935 -0.481 0.007 -0.038 -0.027 0.015
C4 -0.977 0.488 -0.252 0.029 0.018 -0.012
C5 0.370 0.202 -0.070 0.016 0.002 0.001
N6 1.358 1.188 -0.334 0.089 -0.008 0.012
C7 1.205 2.462 -0.765 6.128 -2.785 1.292
C8 2.482 2.949 -0.850 -0.029 -0.113 0.038
N9 3.347 1.969 -0.474 -0.014 0.005 0.011
N10 2.664 0.907 -0.162 0.023 -0.020 -0.003
C11 0.756 -1.058 0.374 -0.010 0.005 -0.013
C12 -0.205 -2.022 0.630 -0.011 -0.015 0.013
H13 -3.441 -2.399 0.874 -0.005 -0.005 0.003
H14 -2.239 -3.471 1.288 -0.005 -0.002 0.006
H15 -2.981 -0.251 -0.145 0.012 0.002 0.000
H16 -1.297 1.460 -0.597 0.002 0.025 -0.006
H17 0.364 2.851 -0.945 -6.234 2.874 -1.329
H18 2.824 3.922 -1.149 0.010 0.013 -0.009
H19 1.803 -1.273 0.513 0.012 0.001 0.002
H20 0.104 -3.002 0.969 -0.005 0.013 -0.006